Proton affinities of FC(F)(F)OC1CCC2COCCC21, calculated (gas phase, 298.15 K, machine-learned potential, ±2 kJ/mol)

ion formed                  atom  proton affinity (kJ/mol)
FC(F)(F)OC1CCC2C[OH+]CCC21  O     840
FC(F)(F)[OH+]C1CCC2COCCC21  O     723